**Electron affinities of radicals, calculated (isolated molecules, 298.15 K, machine-learned potential, ±0.5 kcal/mol)**

radical,anion,electron affinity (kcal/mol)
[O]c1ccc(Br)cn1,[O-]c1ccc(Br)cn1,68.6
[O]c1ccc(Br)nc1,[O-]c1ccc(Br)nc1,66.0
[O]c1ccc(Cl)cn1,[O-]c1ccc(Cl)cn1,67.4
[O]c1ccc(Cl)nc1,[O-]c1ccc(Cl)nc1,64.7
[O]c1ccc(O)nc1,[O-]c1ccc(O)nc1,52.4
[O]c1ccc(O)cn1,[O-]c1ccc(O)cn1,55.4
Oc1ccc([S])nc1,Oc1ccc([S-])nc1,56.3
[S]c1ccc(Cl)nc1,[S-]c1ccc(Cl)nc1,65.3
[C]#Cc1cc(C)ccn1,[C-]#Cc1cc(C)ccn1,76.4
[C]#Cc1cc(F)ccn1,[C-]#Cc1cc(F)ccn1,82.4
[C]#Cc1cc(N)ccn1,[C-]#Cc1cc(N)ccn1,75.1
C#Cc1cc([NH])ccn1,C#Cc1cc([NH-])ccn1,57.5
[C]#Cc1cc(O)ccn1,[C-]#Cc1cc(O)ccn1,78.9
C#Cc1cc([O])ccn1,C#Cc1cc([O-])ccn1,74.1